**Calculated bond lengths and angles (gas phase, atoms numbered as in the SMILES, hydrogens last)**

O=Cc1cccc2ccc(C3CC3)cc12

bond: length (Å)
O1=C2: 1.212
C2-C3: 1.476
C3:C4: 1.379
C4:C5: 1.407
C5:C6: 1.370
C6:C7: 1.417
C7:C8: 1.414
C8:C9: 1.370
C9:C10: 1.414
C10-C11: 1.482
C11-C12: 1.510
C12-C13: 1.494
C10:C14: 1.380
C14:C15: 1.414
C15:C3: 1.433
C15:C7: 1.422
C13-C11: 1.510

angle: value (degrees)
O1-C2-C3: 127.3
C2-C3-C4: 115.2
C2-C3-C15: 124.7
C4-C3-C15: 120.1
C3-C4-C5: 121.7
C4-C5-C6: 119.2
C5-C6-C7: 121.1
C6-C7-C8: 120.9
C6-C7-C15: 120.1
C8-C7-C15: 119.0
C7-C8-C9: 120.7
C8-C9-C10: 120.9
C9-C10-C11: 118.9
C9-C10-C14: 119.2

C[Si](C)(C)CC(=O)OC(=O)CC=O

bond: length (Å)
C1-Si2: 1.861
Si2-C3: 1.859
Si2-C4: 1.865
Si2-C5: 1.909
C5-C6: 1.478
C6=O7: 1.201
C6-O8: 1.384
O8-C9: 1.379
C9=O10: 1.193
C9-C11: 1.506
C11-C12: 1.506
C12=O13: 1.206

angle: value (degrees)
C1-Si2-C3: 111.2
C1-Si2-C4: 111.0
C1-Si2-C5: 108.6
C3-Si2-C4: 111.1
C3-Si2-C5: 109.4
C4-Si2-C5: 105.4
Si2-C5-C6: 112.7
C5-C6-O7: 126.5
C5-C6-O8: 109.6
O7-C6-O8: 123.8
C6-O8-C9: 125.1
O8-C9-O10: 117.1
O8-C9-C11: 119.8
O10-C9-C11: 123.2

O=C(/C=C/c1ccc(F)cc1)Cc1ccncc1

bond: length (Å)
O1=C2: 1.215
C2-C3: 1.480
C3=C4: 1.341
C4-C5: 1.460
C5:C6: 1.401
C6:C7: 1.385
C7:C8: 1.386
C8-F9: 1.340
C8:C10: 1.381
C10:C11: 1.389
C2-C12: 1.520
C12-C13: 1.506
C13:C14: 1.393
C14:C15: 1.388
C15:N16: 1.337
N16:C17: 1.334
C17:C18: 1.391
C11:C5: 1.398
C18:C13: 1.390

angle: value (degrees)
O1-C2-C3: 122.9
O1-C2-C12: 121.2
C3-C2-C12: 115.9
C2-C3-C4: 120.4
C3-C4-C5: 127.1
C4-C5-C6: 122.9
C4-C5-C11: 118.6
C6-C5-C11: 118.5
C5-C6-C7: 121.0
C6-C7-C8: 118.6
C7-C8-F9: 118.7
C7-C8-C10: 122.3
F9-C8-C10: 119.0
C8-C10-C11: 118.2

N#CCC(=O)/N=C/CCO

bond: length (Å)
N1#C2: 1.156
C2-C3: 1.459
C3-C4: 1.523
C4=O5: 1.204
C4-N6: 1.405
N6=C7: 1.275
C7-C8: 1.489
C8-C9: 1.519
C9-O10: 1.412

angle: value (degrees)
N1-C2-C3: 178.5
C2-C3-C4: 113.0
C3-C4-O5: 121.3
C3-C4-N6: 113.6
O5-C4-N6: 124.9
C4-N6-C7: 117.0
N6-C7-C8: 121.6
C7-C8-C9: 113.6
C8-C9-O10: 112.0

C=C[C@@H](SC#N)c1ccc(OC)cc1

bond: length (Å)
C1=C2: 1.332
C2-C3: 1.491
C3-S4: 1.859
S4-C5: 1.688
C5#N6: 1.163
C3-C7: 1.504
C7:C8: 1.388
C8:C9: 1.394
C9:C10: 1.391
C10-O11: 1.356
O11-C12: 1.415
C10:C13: 1.398
C13:C14: 1.382
C14:C7: 1.400

angle: value (degrees)
C1-C2-C3: 122.8
C2-C3-S4: 110.4
C2-C3-C7: 114.7
S4-C3-C7: 105.1
C3-S4-C5: 98.9
S4-C5-N6: 179.5
C3-C7-C8: 120.2
C3-C7-C14: 121.3
C8-C7-C14: 118.5
C7-C8-C9: 121.4
C8-C9-C10: 119.4
C9-C10-O11: 124.5
C9-C10-C13: 119.8
O11-C10-C13: 115.7

CC(=O)[C@@H]1C[C@@H]2C[C@@H]2C[C@@]1(B(O)O)N(C)C

bond: length (Å)
C1-C2: 1.509
C2=O3: 1.214
C2-C4: 1.518
C4-C5: 1.541
C5-C6: 1.510
C6-C7: 1.500
C7-C8: 1.506
C8-C9: 1.515
C9-C10: 1.560
C10-B11: 1.601
B11-O12: 1.369
B11-O13: 1.361
C10-N14: 1.492
N14-C15: 1.459
N14-C16: 1.455
C10-C4: 1.549
C8-C6: 1.505

angle: value (degrees)
C1-C2-O3: 120.4
C1-C2-C4: 117.5
O3-C2-C4: 122.1
C2-C4-C5: 111.3
C2-C4-C10: 112.7
C5-C4-C10: 112.3
C4-C5-C6: 108.4
C5-C6-C7: 121.3
C5-C6-C8: 113.9
C7-C6-C8: 60.1
C6-C7-C8: 60.1
C7-C8-C9: 118.7
C7-C8-C6: 59.8
C9-C8-C6: 114.1